**Enthalpies of isomers (computed, isolated molecules, 298.15 K, machine-learned potential, ±0.8 kJ/mol)**

**C7H11FO2**

| isomer | enthalpy above the lowest of these (kJ/mol) |
| --- | --- |
| COC(=O)[C@@H]1CCC[C@@H]1F | 2 |
| COC(=O)[C@@H]1CCC[C@H]1F | 0 |

**C7H10BrClO**

| isomer | enthalpy above the lowest of these (kJ/mol) |
| --- | --- |
| C=C[C@@H](Br)OC/C=C\CCl | 3 |
| C=C[C@@H](Br)OC/C=C/CCl | 0 |